Conformers of CCOC[C@H]1C[C@@H](NN)CN(C=O)C1 (calculated, gas phase, atoms numbered as in the SMILES, hydrogens last, from a machine-learned potential, ±0.004 eV):

conformer: shape | relative energy (eV)
1: C1-C2-O3-C4 180°; C2-O3-C4-C5 180°; O3-C4-C5-C6 62°; C6-C7-N8-N9 -166°; C7-N8-N9-H27 -88° | 0.000
2: C1-C2-O3-C4 67°; C2-O3-C4-C5 169°; O3-C4-C5-C6 48°; C6-C7-N8-N9 -63°; C7-N8-N9-H27 81°; hydrogen bond N9-H···O3 2.21 Å | 0.010
3: C1-C2-O3-C4 180°; C2-O3-C4-C5 -179°; O3-C4-C5-C6 -60°; C6-C7-N8-N9 -64°; C7-N8-N9-H27 -85° | 0.045
4: C1-C2-O3-C4 179°; C2-O3-C4-C5 179°; O3-C4-C5-C6 177°; C6-C7-N8-N9 54°; C7-N8-N9-H27 -94° | 0.048
5: C1-C2-O3-C4 76°; C2-O3-C4-C5 176°; O3-C4-C5-C6 -61°; C6-C7-N8-N9 -169°; C7-N8-N9-H27 87° | 0.091